Bonds broken and formed, computed (gas phase, 298.15 K, bond dissociation enthalpies in kcal/mol, machine-learned potential, ±0.5 kcal/mol):

C#Cc1ccc2c(S)c[nH]c2c1 + ammonia, N -> C#Cc1ccc2c(N)c[nH]c2c1 + hydrogen sulfide, S
Broken: C-S in C#Cc1ccc2c(S)c[nH]c2c1 95.4, N-H in ammonia, N 107.2
Formed: C-N in C#Cc1ccc2c(N)c[nH]c2c1 106.7, S-H in hydrogen sulfide, S 90.9
ΔH = 202.6 - 197.6 = 5.0 kcal/mol

NC1CCC(F)C1=O + chlorine, ClCl -> NC1CCC(F)(Cl)C1=O + hydrogen chloride, Cl
Broken: C-H in NC1CCC(F)C1=O 87.4, Cl-Cl in chlorine, ClCl 57.8
Formed: C-Cl in NC1CCC(F)(Cl)C1=O 72.5, H-Cl in hydrogen chloride, Cl 103.0
ΔH = 145.2 - 175.5 = -30.3 kcal/mol